Isomers of C7H13Cl, computed (isolated molecules, 298.15 K, ±0.8 kJ/mol):

isomer	ΔH relative to the lowest isomer listed (kJ/mol)
C[C@@H]1CC[C@@H](Cl)CC1	0
C[C@@H]1CC[C@H](Cl)CC1	1